# Conformers (calculated, isolated molecules, atoms numbered as in the SMILES, hydrogens last, ±0.1 kcal/mol)

## C=C(C)c1cccc(CC(N)=O)c1

conformer: shape | relative energy (kcal/mol)
- 1: C1-C2-C4-C5 152°; C7-C8-C9-C10 -89°; C8-C9-C10-N11 2°; C9-C10-N11-H24 1° | 0.00
- 2: C1-C2-C4-C5 25°; C7-C8-C9-C10 -94°; C8-C9-C10-N11 18°; C9-C10-N11-H24 -178° | 0.01
- 3: C1-C2-C4-C5 -155°; C7-C8-C9-C10 85°; C8-C9-C10-N11 17°; C9-C10-N11-H24 -9° | 0.01
- 4: C1-C2-C4-C5 25°; C7-C8-C9-C10 95°; C8-C9-C10-N11 -16°; C9-C10-N11-H24 179° | 0.03
- 5: C1-C2-C4-C5 155°; C7-C8-C9-C10 82°; C8-C9-C10-N11 20°; C9-C10-N11-H24 -178° | 0.05

## N#Cc1ccc(/C=C/C(=O)CN)cc1

- 1: C5-C6-C7-C8 0°; C7-C8-C9-O10 0°; C8-C9-C11-N12 -178°; C9-C11-N12-H21 -55° | 0.00
- 2: C5-C6-C7-C8 0°; C7-C8-C9-O10 -179°; C8-C9-C11-N12 -179°; C9-C11-N12-H21 -56° | 0.35
- 3: C5-C6-C7-C8 7°; C7-C8-C9-O10 179°; C8-C9-C11-N12 -172°; C9-C11-N12-H21 -137°; hydrogen bond N12-H···O10 2.15 Å | 1.22
- 4: C5-C6-C7-C8 174°; C7-C8-C9-O10 1°; C8-C9-C11-N12 41°; C9-C11-N12-H21 77° | 1.29
- 5: C5-C6-C7-C8 8°; C7-C8-C9-O10 2°; C8-C9-C11-N12 70°; C9-C11-N12-H21 -62° | 2.55

## N#Cc1ccc(/C=C\C(=O)CN)cc1

- 1: C5-C6-C7-C8 12°; C7-C8-C9-O10 -10°; C8-C9-C11-N12 -177°; C9-C11-N12-H21 -53° | 0.00
- 2: C5-C6-C7-C8 -21°; C7-C8-C9-O10 18°; C8-C9-C11-N12 178°; C9-C11-N12-H21 -62° | 0.01
- 3: C5-C6-C7-C8 151°; C7-C8-C9-O10 129°; C8-C9-C11-N12 156°; C9-C11-N12-H21 40° | 0.05
- 4: C5-C6-C7-C8 146°; C7-C8-C9-O10 123°; C8-C9-C11-N12 170°; C9-C11-N12-H21 -71° | 0.19
- 5: C5-C6-C7-C8 90°; C7-C8-C9-O10 -180°; C8-C9-C11-N12 179°; C9-C11-N12-H21 -58° | 1.66

## COCC(=O)OCC(F)F

- 1: C1-O2-C3-C4 -75°; O2-C3-C4-O5 0°; C3-C4-O6-C7 178°; C4-O6-C7-C8 79°; O6-C7-C8-F9 177° | 0.00
- 2: C1-O2-C3-C4 -76°; O2-C3-C4-O5 4°; C3-C4-O6-C7 -178°; C4-O6-C7-C8 -80°; O6-C7-C8-F9 -61° | 0.00
- 3: C1-O2-C3-C4 74°; O2-C3-C4-O5 -1°; C3-C4-O6-C7 -179°; C4-O6-C7-C8 177°; O6-C7-C8-F9 -68° | 0.51
- 4: C1-O2-C3-C4 -74°; O2-C3-C4-O5 167°; C3-C4-O6-C7 -178°; C4-O6-C7-C8 -77°; O6-C7-C8-F9 -58° | 0.58
- 5: C1-O2-C3-C4 -179°; O2-C3-C4-O5 3°; C3-C4-O6-C7 -178°; C4-O6-C7-C8 -80°; O6-C7-C8-F9 -62° | 1.37

## CP(C)CS[C@@H]1S[C@H](O)C[C@H]1S

- 1: C1-P2-C4-S5 78°; P2-C4-S5-C6 -155°; C4-S5-C6-S7 64°; S7-C8-O9-H23 52°; C10-C11-S12-H27 172° | 0.00
- 2: C1-P2-C4-S5 172°; P2-C4-S5-C6 94°; C4-S5-C6-S7 63°; S7-C8-O9-H23 54°; C10-C11-S12-H27 54° | 0.54
- 3: C1-P2-C4-S5 175°; P2-C4-S5-C6 64°; C4-S5-C6-S7 -152°; S7-C8-O9-H23 40°; C10-C11-S12-H27 59° | 1.06
- 4: C1-P2-C4-S5 -180°; P2-C4-S5-C6 -154°; C4-S5-C6-S7 64°; S7-C8-O9-H23 52°; C10-C11-S12-H27 52° | 1.47
- 5: C1-P2-C4-S5 179°; P2-C4-S5-C6 -167°; C4-S5-C6-S7 -134°; S7-C8-O9-H23 39°; C10-C11-S12-H27 -173° | 2.61

## C#C[C@@]1(O)[C@@H]([N+](=O)[O-])[C@@H](CCO)CC[C@@]1(C#Cn1ncnn1)C=C

- 1: C2-C3-O4-H26 -54°; C3-C5-N6-O7 -154°; C5-C9-C10-C11 -144°; C9-C10-C11-O12 -62°; C10-C11-O12-H33 178°; C2 on C3 axial; O4 on C3 equatorial; N6 on C5 equatorial; C10 on C9 axial; C16 on C15 axial; C23 on C15 equatorial | 0.00
- 2: C2-C3-O4-H26 -56°; C3-C5-N6-O7 -99°; C5-C9-C10-C11 -55°; C9-C10-C11-O12 -55°; C10-C11-O12-H33 180°; C2 on C3 equatorial; O4 on C3 axial; N6 on C5 axial; C10 on C9 equatorial; C16 on C15 equatorial; C23 on C15 axial | 0.83
- 3: C2-C3-O4-H26 56°; C3-C5-N6-O7 0°; C5-C9-C10-C11 -58°; C9-C10-C11-O12 -176°; C10-C11-O12-H33 66°; C2 on C3 axial; O4 on C3 equatorial; N6 on C5 equatorial; C10 on C9 axial; C16 on C15 axial; C23 on C15 equatorial; hydrogen bond O4-H···O7 2.04 Å | 1.09
- 4: C2-C3-O4-H26 -59°; C3-C5-N6-O7 83°; C5-C9-C10-C11 -169°; C9-C10-C11-O12 56°; C10-C11-O12-H33 176°; C2 on C3 equatorial; O4 on C3 axial; N6 on C5 axial; C10 on C9 equatorial; C16 on C15 equatorial; C23 on C15 axial | 1.67
- 5: C2-C3-O4-H26 -49°; C3-C5-N6-O7 -72°; C5-C9-C10-C11 -51°; C9-C10-C11-O12 71°; C10-C11-O12-H33 68°; C2 on C3 equatorial; O4 on C3 axial; N6 on C5 axial; C10 on C9 equatorial; C16 on C15 equatorial; C23 on C15 axial | 2.48